Computed bond dissociation enthalpies of O=CC1CCC(C=O)CC1 (gas phase, 298.15 K, ±0.02 eV):

bond: radicals formed | bond dissociation enthalpy (eV)
C-C: [CH]=O + O=CC1CC[CH]CC1 | 3.589
C-H: O=C[C]1CCC(C=O)CC1 + [H] | 3.781
C-H: O=[C]C1CCC(C=O)CC1 + [H] | 3.876
C-H: O=CC1[CH]CC(C=O)CC1 + [H] | 4.308